# Heats of reaction (calculated, gas phase, 298.15 K, ±1 kcal/mol)

reaction,type,heat of reaction (kcal/mol)
Fc1ccc2ccc(Cc3ccccc3)cc2n1 + O[N+](=O)[O-] = O=[N+]([O-])c1cc2ccc(Cc3ccccc3)cc2nc1F + O,nitration of the aromatic ring with nitric acid,-22.1
Fc1ccc2ccc(Cc3ccccc3)cc2n1 + C = Cc1ccc2ccc(F)nc2c1 + Cc1ccccc1,exchange of groups with methane,2.7
Fc1ccc2ccc(Cc3ccccc3)cc2n1 + O[N+](=O)[O-] = O=[N+]([O-])c1ccc(Cc2ccc3ccc(F)nc3c2)cc1 + O,nitration of the aromatic ring with nitric acid,-30.7
Fc1ccc2ccc(Cc3ccccc3)cc2n1 + ClCl = Fc1nc2cc(Cc3ccccc3)ccc2cc1Cl + Cl,chlorination of the aromatic ring,-25.9
Fc1ccc2ccc(Cc3ccccc3)cc2n1 + ClCl = Fc1ccc2ccc(C(Cl)c3ccccc3)cc2n1 + Cl,chlorination of a saturated carbon,-27.6
Fc1ccc2ccc(Cc3ccccc3)cc2n1 + ClCl = Fc1ccc2ccc(Cc3ccccc3)c(Cl)c2n1 + Cl,chlorination of the aromatic ring,-27.2